**Reaction enthalpies from bond strengths (calculated, gas phase, 298.15 K, bond dissociation enthalpies in kJ/mol, from a machine-learned potential, ±3 kJ/mol)**

NCNS(=O)(=O)c1cccc(N)c1 + OO -> NO + NCNS(=O)(=O)c1cccc(O)c1
Broken: N-C in NCNS(=O)(=O)c1cccc(N)c1 445.3, O-O in OO 209.5
Formed: N-O in NO 265.9, C-O in NCNS(=O)(=O)c1cccc(O)c1 468.7
ΔH = 654.8 - 734.6 = -79.8 kJ/mol

CCc1cocc1Cc1ccccc1 + C -> CCc1cocc1C + Cc1ccccc1
Broken: C-C in CCc1cocc1Cc1ccccc1 411.7, C-H in C 438.0
Formed: C-C in CCc1cocc1C 460.9, C-H in Cc1ccccc1 374.7
ΔH = 849.7 - 835.6 = 14.1 kJ/mol

O=C(Cc1ccccc1)NO + [H][H] -> CC(=O)NO + c1ccccc1
Broken: C-C in O=C(Cc1ccccc1)NO 415.9, H-H in [H][H] 435.4
Formed: C-H in CC(=O)NO 410.9, C-H in c1ccccc1 471.0
ΔH = 851.3 - 881.9 = -30.6 kJ/mol

Clc1ccc(C2C=CNC=C2)cc1 + ClCl -> Clc1ccc(C2C=CNC=C2)cc1Cl + Cl
Broken: C-H in Clc1ccc(C2C=CNC=C2)cc1 476.3, Cl-Cl in ClCl 242.0
Formed: C-Cl in Clc1ccc(C2C=CNC=C2)cc1Cl 402.9, H-Cl in Cl 431.1
ΔH = 718.3 - 834.0 = -115.7 kJ/mol